Conformers (calculated, isolated molecules, atoms numbered as in the SMILES, hydrogens last, machine-learned potential, ±0.4 kJ/mol)

COC[C@H]1C=C[C@H](C(N)=O)C=C1

conformer: shape | energy above the lowest (kJ/mol)
1: C1-O2-C3-C4 -178°; O2-C3-C4-C5 63°; C6-C7-C8-N9 -27°; C7-C8-N9-H22 -172° | 0.00
2: C1-O2-C3-C4 180°; O2-C3-C4-C5 -62°; C6-C7-C8-N9 -27°; C7-C8-N9-H22 -172° | 5.64
3: C1-O2-C3-C4 80°; O2-C3-C4-C5 60°; C6-C7-C8-N9 -25°; C7-C8-N9-H22 -5° | 5.74
4: C1-O2-C3-C4 75°; O2-C3-C4-C5 59°; C6-C7-C8-N9 -28°; C7-C8-N9-H22 -5° | 5.75
5: C1-O2-C3-C4 -180°; O2-C3-C4-C5 62°; C6-C7-C8-N9 74°; C7-C8-N9-H22 -171° | 10.71

N=C(CCCl)OC[C@@H]1CO1

1: N1-C2-C3-C4 -116°; C2-C3-C4-Cl5 -180°; N1-C2-O6-C7 0°; C2-O6-C7-C8 80°; O6-C7-C8-C9 144° | 0.00
2: N1-C2-C3-C4 121°; C2-C3-C4-Cl5 -179°; N1-C2-O6-C7 0°; C2-O6-C7-C8 79°; O6-C7-C8-C9 145° | 0.93
3: N1-C2-C3-C4 -119°; C2-C3-C4-Cl5 65°; N1-C2-O6-C7 6°; C2-O6-C7-C8 178°; O6-C7-C8-C9 21° | 1.45
4: N1-C2-C3-C4 117°; C2-C3-C4-Cl5 -179°; N1-C2-O6-C7 2°; C2-O6-C7-C8 -80°; O6-C7-C8-C9 -87° | 2.72

C#Cc1cc[nH]c1CN[C@@H]1CCc2nn[nH]c2C1

1: N6-C7-C8-N9 -37°; C7-C8-N9-C10 -92°; C8-N9-C10-C11 178° | 0.00
2: N6-C7-C8-N9 -48°; C7-C8-N9-C10 -66°; C8-N9-C10-C11 -55° | 8.19
3: N6-C7-C8-N9 -39°; C7-C8-N9-C10 -89°; C8-N9-C10-C11 -172° | 8.26
4: N6-C7-C8-N9 33°; C7-C8-N9-C10 -171°; C8-N9-C10-C11 -59° | 12.52
5: N6-C7-C8-N9 41°; C7-C8-N9-C10 178°; C8-N9-C10-C11 -168° | 13.01

C[Si](C)(C)c1ncc(Cl)cc1NC(=O)N1CN[C@@H]2CCC[C@H]21

1: C1-Si2-C5-N6 123°; C10-C11-N12-C13 -4°; C11-N12-C13-O14 2°; N12-C13-N15-C16 164° | 0.00
2: C1-Si2-C5-N6 73°; C10-C11-N12-C13 -118°; C11-N12-C13-O14 -9°; N12-C13-N15-C16 165° | 3.37
3: C1-Si2-C5-N6 -116°; C10-C11-N12-C13 -20°; C11-N12-C13-O14 6°; N12-C13-N15-C16 -31° | 4.73
4: C1-Si2-C5-N6 126°; C10-C11-N12-C13 -8°; C11-N12-C13-O14 2°; N12-C13-N15-C16 164° | 5.63
5: C1-Si2-C5-N6 108°; C10-C11-N12-C13 -37°; C11-N12-C13-O14 -4°; N12-C13-N15-C16 159° | 7.12

O=[N+]([O-])[C@@H]1CSC[C@@H]2CCS[C@@H](NS(=O)(=O)c3cc[nH]c3)[C@@H]21

1: O1-N2-C4-C5 171°; S11-C12-N13-S14 -92°; C12-N13-S14-O15 -178°; N13-S14-C17-C18 73°; N2 on C4 equatorial; C9 on C8 equatorial; C12 on C22 axial; C7 on C8 axial; N13 on C12 equatorial; C4 on C22 equatorial | 0.00
2: O1-N2-C4-C5 -10°; S11-C12-N13-S14 -84°; C12-N13-S14-O15 33°; N13-S14-C17-C18 99°; N2 on C4 equatorial; C9 on C8 equatorial; C12 on C22 axial; C7 on C8 axial; N13 on C12 equatorial; C4 on C22 equatorial | 2.72
3: O1-N2-C4-C5 -11°; S11-C12-N13-S14 -82°; C12-N13-S14-O15 28°; N13-S14-C17-C18 -72° | 12.35
4: O1-N2-C4-C5 43°; S11-C12-N13-S14 -142°; C12-N13-S14-O15 176°; N13-S14-C17-C18 76°; N2 on C4 axial; C9 on C8 axial; C12 on C22 equatorial; C7 on C8 equatorial; N13 on C12 axial; C4 on C22 axial | 12.64
5: O1-N2-C4-C5 170°; S11-C12-N13-S14 -94°; C12-N13-S14-O15 177°; N13-S14-C17-C18 -93° | 12.82

O=[N+]([O-])[C@@H]1CSC[C@@H]2CCS[C@H](NS(=O)(=O)c3cc[nH]c3)[C@@H]21

1: O1-N2-C4-C5 -25°; S11-C12-N13-S14 86°; C12-N13-S14-O15 -24°; N13-S14-C17-C18 78°; N2 on C4 equatorial; C9 on C8 equatorial; C12 on C22 axial; C7 on C8 axial; N13 on C12 axial; C4 on C22 equatorial | 0.00
2: O1-N2-C4-C5 36°; S11-C12-N13-S14 51°; C12-N13-S14-O15 -77°; N13-S14-C17-C18 -99°; N2 on C4 equatorial; C9 on C8 equatorial; C12 on C22 axial; C7 on C8 axial; N13 on C12 axial; C4 on C22 equatorial | 9.77
3: O1-N2-C4-C5 -147°; S11-C12-N13-S14 47°; C12-N13-S14-O15 -74°; N13-S14-C17-C18 -97°; N2 on C4 equatorial; C9 on C8 equatorial; C12 on C22 axial; C7 on C8 axial; N13 on C12 axial; C4 on C22 equatorial | 9.82
4: O1-N2-C4-C5 41°; S11-C12-N13-S14 152°; C12-N13-S14-O15 165°; N13-S14-C17-C18 150°; N2 on C4 axial; C9 on C8 axial; C12 on C22 equatorial; C7 on C8 equatorial; N13 on C12 equatorial; C4 on C22 axial; hydrogen bond N13-H···O3 2.13 Å | 11.90
5: O1-N2-C4-C5 159°; S11-C12-N13-S14 107°; C12-N13-S14-O15 49°; N13-S14-C17-C18 84°; N2 on C4 equatorial; C9 on C8 equatorial; C12 on C22 axial; C7 on C8 axial; N13 on C12 axial; C4 on C22 equatorial | 18.76